## Calculated tautomers (isolated molecules, 298.15 K, ±0.4 kcal/mol)

tautomer A,tautomer B,ΔH (A to B) (kcal/mol),ΔG (A to B) (kcal/mol),B at equilibrium (%)
OB(O)C1=C(S)C1,OB(O)C1C=C1S,5.6,5.7,<1
OB(O)C1CC1=S,OB(O)C1C=C1S,15.5,14.7,<1
OC1C=C1S,O=C1CC1S,-14.9,-14.8,>99
OC1=C(S)C1,O=C1CC1S,-20.2,-19.9,>99
OC1CC1=S,O=C1CC1S,-8.9,-9.1,>99
OC1=CC1S,O=C1CC1S,-19.7,-19.3,>99
COC=C(O)CN(C)C,COCC(=O)CN(C)C,-6.8,-7.1,>99
COCC(O)=CN(C)C,COCC(=O)CN(C)C,-5.0,-4.6,>99
C=C(O)OCOC(C)=S,CC(=O)OCOC(C)=S,-25.6,-26.3,>99
C=C(S)OCOC(C)=O,CC(=O)OCOC(C)=S,-13.6,-13.9,>99
C=C(O)OCOC(=C)S,CC(=O)OCOC(C)=S,-39.9,-41.0,>99
C=C1NC(CO)=CS1,Cc1nc(CO)cs1,-22.3,-22.9,>99
CC=C1NC(Br)=CO1,CCc1nc(Br)co1,-26.2,-25.9,>99
CSCSC=[N+]([O-])O,CSCSC[N+](=O)[O-],-11.6,-11.6,>99
C#CCC(O)NC(=C)O,C#CCC(O)NC(C)=O,-25.0,-25.7,>99
C#CCC(O)N=C(C)O,C#CCC(O)NC(C)=O,-12.2,-13.0,>99
C=C(O)Oc1ccsc1,CC(=O)Oc1ccsc1,-26.3,-26.6,>99
C=NOC(O)=CCl,C=NOC(=O)CCl,-18.7,-18.7,>99
C=COCC(C)=N,C=COCC(=C)N,3.0,3.0,<1
C=COC=C(C)N,C=COCC(=C)N,1.9,2.2,2
O=CN1CCC(=CO)C1,O=CC1CCN(C=O)C1,-8.1,-7.9,>99